Conformers, calculated (gas phase, atoms numbered as in the SMILES, hydrogens last, ±0.1 kcal/mol)

O=S(=O)(N[C@H]1SCC[C@H]2NCCC[C@H](O)C[C@@H]21)c1cnon1:

conformer	shape	relative energy (kcal/mol)
1	O1-S2-N4-C5 55°; S2-N4-C5-S6 104°; C13-C14-O15-H38 -70°; O1-S2-C18-C19 152°; N4 on C5 equatorial; N10 on C9 equatorial; C16 on C17 equatorial; hydrogen bond O15-H···N10 1.88 Å	0.00
2	O1-S2-N4-C5 39°; S2-N4-C5-S6 87°; C13-C14-O15-H38 66°; O1-S2-C18-C19 4°; N4 on C5 equatorial; N10 on C9 equatorial; C16 on C17 equatorial	2.61
3	O1-S2-N4-C5 -173°; S2-N4-C5-S6 104°; C13-C14-O15-H38 -64°; O1-S2-C18-C19 21°; N4 on C5 equatorial; N10 on C9 equatorial; C16 on C17 equatorial	4.89
4	O1-S2-N4-C5 -174°; S2-N4-C5-S6 96°; C13-C14-O15-H38 -66°; O1-S2-C18-C19 12°	5.21
5	O1-S2-N4-C5 -31°; S2-N4-C5-S6 103°; C13-C14-O15-H38 -58°; O1-S2-C18-C19 -155°; N4 on C5 equatorial; N10 on C9 equatorial; C16 on C17 equatorial	5.49

O=S(=O)(N[C@H]1SCC[C@H]2NCCC[C@@H](O)C[C@H]21)c1cnon1:

conformer	shape	relative energy (kcal/mol)
1	O1-S2-N4-C5 -177°; S2-N4-C5-S6 99°; C13-C14-O15-H38 -56°; O1-S2-C18-C19 -16°; N4 on C5 axial; N10 on C9 axial; C16 on C17 equatorial; hydrogen bond N4-H···N10 2.02 Å	0.00
2	O1-S2-N4-C5 171°; S2-N4-C5-S6 80°; C13-C14-O15-H38 -50°; O1-S2-C18-C19 -125°; N4 on C5 equatorial; N10 on C9 equatorial; C16 on C17 axial	0.77
3	O1-S2-N4-C5 -172°; S2-N4-C5-S6 105°; C13-C14-O15-H38 -51°; O1-S2-C18-C19 21°; N4 on C5 equatorial; N10 on C9 equatorial; C16 on C17 axial	1.24
4	O1-S2-N4-C5 179°; S2-N4-C5-S6 138°; C13-C14-O15-H38 -180°; O1-S2-C18-C19 -100°; N4 on C5 equatorial; N10 on C9 equatorial; C16 on C17 axial	2.51
5	O1-S2-N4-C5 36°; S2-N4-C5-S6 81°; C13-C14-O15-H38 64°; O1-S2-C18-C19 4°; hydrogen bond N4-H···O15 1.78 Å; hydrogen bond O15-H···N10 1.76 Å	3.39

O=S(=O)(N[C@H]1SCC[C@H]2NCCC[C@@H](O)C[C@@H]21)c1cnon1:

conformer	shape	relative energy (kcal/mol)
1	O1-S2-N4-C5 -41°; S2-N4-C5-S6 98°; C13-C14-O15-H38 -54°; O1-S2-C18-C19 -147°; N4 on C5 equatorial; N10 on C9 equatorial; C16 on C17 equatorial; hydrogen bond N4-H···O15 2.08 Å	0.00
2	O1-S2-N4-C5 1°; S2-N4-C5-S6 96°; C13-C14-O15-H38 -168°; O1-S2-C18-C19 -50°; N4 on C5 equatorial; N10 on C9 equatorial; C16 on C17 equatorial; hydrogen bond O15-H···N22 2.15 Å	1.10
3	O1-S2-N4-C5 38°; S2-N4-C5-S6 86°; C13-C14-O15-H38 178°; O1-S2-C18-C19 2°; N4 on C5 equatorial; N10 on C9 equatorial; C16 on C17 equatorial	3.65
4	O1-S2-N4-C5 -37°; S2-N4-C5-S6 -58°; C13-C14-O15-H38 84°; O1-S2-C18-C19 -10°; N4 on C5 equatorial; N10 on C9 equatorial; C16 on C17 equatorial; hydrogen bond O15-H···O1 2.04 Å	4.27